A distorted molecule: calculated positions (Å) and forces (eV/Å, ±0.009); atoms in the order of the SMILES, hydrogens last

CC[C@@](O)(C[S@](C)=O)OC

Energy above the relaxed shape: 0.35 eV

| atom | x (Å) | y (Å) | z (Å) | Fx (eV/Å) | Fy (eV/Å) | Fz (eV/Å) |
| --- | --- | --- | --- | --- | --- | --- |
| C1 | -1.14 | -2.34 | 0.19 | -0.08 | 0.77 | -2.00 |
| C2 | -1.21 | -1.03 | 0.95 | -0.68 | 0.27 | 0.85 |
| C3 | -0.55 | 0.18 | 0.29 | 0.99 | -1.33 | 0.64 |
| O4 | -0.86 | 1.25 | 1.09 | 1.14 | 1.93 | -0.49 |
| C5 | 0.99 | -0.03 | 0.22 | -0.37 | 0.06 | 0.80 |
| S6 | 1.77 | 1.29 | -0.68 | -0.92 | 1.07 | -0.48 |
| C7 | 3.41 | 0.99 | -0.15 | 0.25 | 0.96 | 0.12 |
| O8 | 1.33 | 2.60 | -0.03 | 0.23 | -0.96 | -0.16 |
| O9 | -0.90 | 0.35 | -1.04 | -0.83 | 0.03 | -1.09 |
| C10 | -2.30 | 0.61 | -1.29 | 2.21 | 2.00 | 0.10 |
| H11 | -0.12 | -2.69 | 0.11 | -0.11 | -0.04 | -0.12 |
| H12 | -1.56 | -2.19 | -0.86 | 0.68 | -0.30 | 1.28 |
| H13 | -1.73 | -3.10 | 0.65 | -0.40 | -0.51 | 0.44 |
| H14 | -2.27 | -0.72 | 1.11 | 0.61 | -0.33 | 0.01 |
| H15 | -0.78 | -1.18 | 1.97 | -0.25 | 0.35 | -0.67 |
| H16 | -0.22 | 1.99 | 0.79 | -1.15 | -0.96 | 0.66 |
| H17 | 1.40 | -0.07 | 1.23 | -0.12 | 0.14 | -0.08 |
| H18 | 1.23 | -0.95 | -0.28 | 0.07 | -0.30 | -0.36 |
| H19 | 4.03 | 1.76 | -0.61 | 0.12 | 0.12 | -0.13 |
| H20 | 3.73 | 0.04 | -0.47 | 0.27 | -0.95 | -0.18 |
| H21 | 3.46 | 1.12 | 0.92 | 0.07 | -0.14 | 0.58 |
| H22 | -2.56 | 1.45 | -0.62 | -0.38 | -0.22 | -0.44 |
| H23 | -2.36 | 0.89 | -2.34 | -0.12 | -0.09 | 0.44 |
| H24 | -2.86 | -0.23 | -1.07 | -1.22 | -1.57 | 0.28 |

Bond to hydrogen, length, relaxed length, force on H away from its neighbour:
C1–H11 1.08 1.09 -0.08
C1–H12 1.14 1.09 -1.47
C1–H13 1.07 1.09 0.77
C2–H14 1.12 1.09 -0.67
C2–H15 1.12 1.10 -0.76
O4–H16 1.02 0.97 -1.61
C5–H17 1.09 1.09 -0.12
C5–H18 1.07 1.08 0.44
C7–H19 1.09 1.09 0.21
C7–H20 1.05 1.08 0.99
C7–H21 1.08 1.08 0.56
C10–H22 1.11 1.09 -0.34
C10–H23 1.09 1.09 -0.44
C10–H24 1.03 1.09 2.00